Computed bond strengths (gas phase, 298.15 K, ±2 kJ/mol)

CCCC(N)CO:

bond	radicals formed	bond dissociation enthalpy (kJ/mol)
C-C	CCC[CH]N + [CH2]O	344.5
C-C	[CH2]CC + N[CH]CO	350.8
C-C	[CH2]C + [CH2]C(N)CO	370.6
C-N	CCC[CH]CO + [NH2]	372.1
C-C	[CH3] + [CH2]CC(N)CO	376.7
C-H	CCC[C](N)CO + [H]	385.0
C-H	CCCC(N)[CH]O + [H]	392.0
C-O	[CH2]C(N)CCC + [OH]	406.1
C-H	C[CH]CC(N)CO + [H]	412.6
C-H	CC[CH]C(N)CO + [H]	414.8
C-H	[CH2]CCC(N)CO + [H]	423.8
N-H	CCCC([NH])CO + [H]	429.7
O-H	CCCC(N)C[O] + [H]	446.0

CN(C)CC(CN)CO:

bond	radicals formed	bond dissociation enthalpy (kJ/mol)
C-N	[CH3] + C[N]CC(CN)CO	328.4
C-N	C[N]C + [CH2]C(CN)CO	335.5
C-C	CN(C)C[CH]CO + [CH2]N	344.7
C-C	[CH2]N(C)C + NC[CH]CO	346.5
C-N	[CH2]C(CO)CN(C)C + [NH2]	360.0
C-C	CN(C)C[CH]CN + [CH2]O	373.4
C-H	CN(C)[CH]C(CN)CO + [H]	387.9
C-H	CN(C)CC([CH]N)CO + [H]	389.0
C-H	CN(C)CC([CH]O)CN + [H]	390.2
C-H	[CH2]N(C)CC(CN)CO + [H]	392.5
C-O	[CH2]C(CN)CN(C)C + [OH]	409.6
C-H	CN(C)C[C](CN)CO + [H]	414.1
N-H	CN(C)CC(C[NH])CO + [H]	423.9
O-H	CN(C)CC(CN)C[O] + [H]	452.0

COC(=O)C(CO)CC(C)=O:

bond	radicals formed	bond dissociation enthalpy (kJ/mol)
C-C	COC(=O)[CH]CO + [CH2]C(C)=O	335.4
C-C	COC(=O)[CH]CC(C)=O + [CH2]O	346.6
C-C	[CH2]C(CO)C(=O)OC + C[C]=O	355.3
C-C	COC(=O)C(CO)C[C]=O + [CH3]	357.9
C-O	[CH3] + CC(=O)CC(CO)C([O])=O	371.4
C-H	COC(=O)[C](CO)CC(C)=O + [H]	382.8
C-C	CO[C]=O + CC(=O)C[CH]CO	391.2
C-H	COC(=O)C([CH]C(C)=O)CO + [H]	391.7
C-H	COC(=O)C([CH]O)CC(C)=O + [H]	392.9
C-O	[CH2]C(CC(C)=O)C(=O)OC + [OH]	402.0
C-H	[CH2]C(=O)CC(CO)C(=O)OC + [H]	404.1
C-H	[CH2]OC(=O)C(CO)CC(C)=O + [H]	416.9
C-O	C[O] + CC(=O)CC([C]=O)CO	423.1
O-H	COC(=O)C(C[O])CC(C)=O + [H]	445.9